Conformers (computed, isolated molecules, atoms numbered as in the SMILES, hydrogens last, ±0.004 eV)

**C[C@@H]1CCC[C@@H]2SCC[C@@H](C[C@H]3CCCCC[C@H]3F)[C@@H]2CS1**

conformer: shape | relative energy (eV)
- 1: C9-C10-C11-C12 -135°; C10-C11-C12-C13 180°; C5 on C6 equatorial; C11 on C10 axial; C21 on C20 axial | 0.000
- 2: C9-C10-C11-C12 -146°; C10-C11-C12-C13 172° | 0.125
- 3: C9-C10-C11-C12 -55°; C10-C11-C12-C13 177° | 0.159
- 4: C9-C10-C11-C12 -175°; C10-C11-C12-C13 54° | 0.164
- 5: C9-C10-C11-C12 -177°; C10-C11-C12-C13 52° | 0.175

**C[C@@H]1CCC[C@@H]2SCC[C@H](C[C@@H]3CCCCC[C@H]3F)[C@@H]2CS1**

- 1: C9-C10-C11-C12 62°; C10-C11-C12-C13 180°; C5 on C6 equatorial; C11 on C10 equatorial; C21 on C20 axial | 0.000
- 2: C9-C10-C11-C12 144°; C10-C11-C12-C13 -169°; C5 on C6 equatorial; C11 on C10 equatorial; C21 on C20 axial | 0.007
- 3: C9-C10-C11-C12 179°; C10-C11-C12-C13 -69°; C5 on C6 equatorial; C11 on C10 equatorial; C21 on C20 axial | 0.030
- 4: C9-C10-C11-C12 166°; C10-C11-C12-C13 -68°; C5 on C6 equatorial; C11 on C10 equatorial; C21 on C20 axial | 0.060
- 5: C9-C10-C11-C12 68°; C10-C11-C12-C13 180°; C5 on C6 equatorial; C11 on C10 equatorial; C21 on C20 axial | 0.061

**C[C@@H]1CCC[C@@H]2c3[nH]nnc3SC[C@H]2N1**

conformer: shape; relative energy (eV)
- 1: differs in other angles; 0.000
- 2: differs in other angles; 0.159
- 3: differs in other angles; 0.160
- 4: differs in other angles; 0.199
- 5: differs in other angles; 0.241

**C[C@@H]1CCC[C@H]2c3[nH]nnc3SC[C@H]2N1**

- 1: differs in other angles; 0.000
- 2: differs in other angles; 0.020
- 3: differs in other angles; 0.046
- 4: differs in other angles; 0.062
- 5: differs in other angles; 0.081

**C[C@@H]1CCCC[C@@H](C#CB(O)O)C1**

conformer: shape | relative energy (eV)
- 1: C9-B10-O11-H27 -180°; C9-B10-O12-H28 0° | 0.000
- 2: C9-B10-O11-H27 0°; C9-B10-O12-H28 0° | 0.023
- 3: C9-B10-O11-H27 0°; C9-B10-O12-H28 0° | 0.026
- 4: C9-B10-O11-H27 -180°; C9-B10-O12-H28 180° | 0.172
- 5: C9-B10-O11-H27 -180°; C9-B10-O12-H28 -180° | 0.182

**C[C@@H]1CCCC[C@H](C#CB(O)O)C1**

- 1: C9-B10-O11-H27 0°; C9-B10-O12-H28 -180° | 0.000
- 2: C9-B10-O11-H27 0°; C9-B10-O12-H28 0° | 0.141
- 3: C9-B10-O11-H27 0°; C9-B10-O12-H28 0° | 0.143
- 4: C9-B10-O11-H27 -180°; C9-B10-O12-H28 180° | 0.171
- 5: C9-B10-O11-H27 180°; C9-B10-O12-H28 180° | 0.183